# Conformers, computed (isolated molecules, atoms numbered as in the SMILES, hydrogens last, ±0.4 kJ/mol)

## CC(C)(c1n[nH]c(S(N)(=O)=O)n1)C(F)F

conformer,shape,relative energy (kJ/mol)
1,C1-C2-C4-N5 1°; N6-C7-S8-N9 125°; C7-S8-N9-H23 -65°; C1-C2-C13-F14 57°,0.00
2,C1-C2-C4-N5 7°; N6-C7-S8-N9 -114°; C7-S8-N9-H23 112°; C1-C2-C13-F14 58°,2.28
3,C1-C2-C4-N5 119°; N6-C7-S8-N9 -116°; C7-S8-N9-H23 -111°; C1-C2-C13-F14 -179°,3.30
4,C1-C2-C4-N5 179°; N6-C7-S8-N9 117°; C7-S8-N9-H23 -112°; C1-C2-C13-F14 58°,5.67

## FC(F)(F)N1CCN(Br)CC1

conformer,shape,relative energy (kJ/mol)
1,F1-C2-N5-C6 -176°; C2 on N5 equatorial; Br9 on N8 axial,0.00
2,F1-C2-N5-C6 67°; C2 on N5 axial; Br9 on N8 equatorial,2.65
3,F1-C2-N5-C6 -173°; C2 on N5 axial; Br9 on N8 axial,8.19

## O=C(Nc1nccs1)/C(=N/O)N1CCCCC1

conformer,shape,relative energy (kJ/mol)
1,O1-C2-N3-C4 3°; C2-N3-C4-N5 178°; O1-C2-C9-N10 -159°; C9-N10-O11-H21 178°; C2-C9-N12-C13 -146°,0.00
2,O1-C2-N3-C4 3°; C2-N3-C4-N5 177°; O1-C2-C9-N10 -157°; C9-N10-O11-H21 178°; C2-C9-N12-C13 26°,0.18
3,O1-C2-N3-C4 4°; C2-N3-C4-N5 177°; O1-C2-C9-N10 -157°; C9-N10-O11-H21 180°; C2-C9-N12-C13 -144°,15.92
4,O1-C2-N3-C4 -5°; C2-N3-C4-N5 -176°; O1-C2-C9-N10 159°; C9-N10-O11-H21 -179°; C2-C9-N12-C13 144°,18.70
5,O1-C2-N3-C4 -2°; C2-N3-C4-N5 -177°; O1-C2-C9-N10 -44°; C9-N10-O11-H21 -178°; C2-C9-N12-C13 157°,20.04